Effects of one substituent, computed (isolated molecules, 298.15 K, ±1.9 kJ/mol)

**Bond dissociation enthalpy**

{"substituent": "isopropyl", "molecule": "CC(C)c1ccc(CN)cc1", "product": "CC(C)c1[c]cc(CN)cc1 + [H]", "bond_dissociation_enthalpy_kj_per_mol": 468}
{"substituent": "ethyl", "molecule": "CCc1ccc(CN)cc1", "product": "CCc1[c]cc(CN)cc1 + [H]", "bond_dissociation_enthalpy_kj_per_mol": 470}
{"substituent": "methoxy", "molecule": "COc1ccc(CN)cc1", "product": "COc1[c]cc(CN)cc1 + [H]", "bond_dissociation_enthalpy_kj_per_mol": 470}
{"substituent": "chloro", "molecule": "NCc1ccc(Cl)cc1", "product": "NCc1c[c]c(Cl)cc1 + [H]", "bond_dissociation_enthalpy_kj_per_mol": 478}
{"substituent": "tert-butyl", "molecule": "CC(C)(C)c1ccc(CN)cc1", "product": "CC(C)(C)c1[c]cc(CN)cc1 + [H]", "bond_dissociation_enthalpy_kj_per_mol": 465}

{"substituent": "fluoromethyl", "molecule": "O=C1CCC(CF)N1", "product": "O=C1CC[C](CF)N1 + [H]", "bond_dissociation_enthalpy_kj_per_mol": 385}
{"substituent": "4-nitrophenyl", "molecule": "O=C1CCC(c2ccc([N+](=O)[O-])cc2)N1", "product": "O=C1CC[C](c2ccc([N+](=O)[O-])cc2)N1 + [H]", "bond_dissociation_enthalpy_kj_per_mol": 329}
{"substituent": "dimethylphosphino", "molecule": "CP(C)C1CCC(=O)N1", "product": "CP(C)[C]1CCC(=O)N1 + [H]", "bond_dissociation_enthalpy_kj_per_mol": 370}
{"substituent": "cyanomethyl", "molecule": "N#CCC1CCC(=O)N1", "product": "N#CC[C]1CCC(=O)N1 + [H]", "bond_dissociation_enthalpy_kj_per_mol": 389}
{"substituent": "hydroxymethyl", "molecule": "O=C1CCC(CO)N1", "product": "O=C1CC[C](CO)N1 + [H]", "bond_dissociation_enthalpy_kj_per_mol": 386}

**Deprotonation enthalpy**

{"substituent": "carboxy", "molecule": "N#CC(N)CC(=O)O", "product": "N#C[C-](N)CC(=O)O", "deprotonation_enthalpy_kj_per_mol": 1499}
{"substituent": "dimethylamino", "molecule": "CN(C)CC(N)C#N", "product": "CN(C)C[C-](N)C#N", "deprotonation_enthalpy_kj_per_mol": 1554}
{"substituent": "methylthio", "molecule": "CSCC(N)C#N", "product": "CSC[C-](N)C#N", "deprotonation_enthalpy_kj_per_mol": 1530}
{"substituent": "H", "molecule": "CC(N)C#N", "product": "C[C-](N)C#N", "deprotonation_enthalpy_kj_per_mol": 1582}
{"substituent": "methyl", "molecule": "CCC(N)C#N", "product": "CC[C-](N)C#N", "deprotonation_enthalpy_kj_per_mol": 1578}